# Calculated geometry and vibrations (gas phase, Å, at the energy minimum)

## CSC[C@@H](CN)[S@@](C)=O, C5H13NOS2

Vibrational wavenumbers, cm⁻¹: 23, 62, 88, 132, 172, 184, 199, 234, 253, 290, 300, 332, 347, 380, 421, 508, 614, 704, 722, 779, 850, 906, 954, 956, 969, 978, 994, 1054, 1077, 1087, 1132, 1163, 1197, 1241, 1291, 1323, 1334, 1358, 1365, 1431, 1459, 1461, 1472, 1478, 1492, 1499, 1656, 2997, 3037, 3041, 3043, 3061, 3079, 3100, 3125, 3146, 3152, 3159, 3489, 3585
Zero-point energy: 115.7 kcal/mol
Entropy at 298.15 K (vibrations below 60 cm^-1 counted as 60): 451.9 J/(mol K)
Rotational constants (GHz): 1.683, 0.777, 0.654

22
C5H13NOS2
H 0.9184 -0.8534 -3.1656
N -1.5115 -1.4116 1.7087
S 1.8920 0.7227 -1.6242
O -0.4045 1.0897 2.5713
S 0.2272 1.2942 1.2373
C 0.1979 -0.3250 0.3412
H -0.6204 2.2047 -0.7896
H 0.1044 -2.3863 0.8300
H -0.6147 -0.2977 -0.3851
H -0.3075 0.2818 -2.5518
H -1.1350 3.1210 0.6559
H 0.8778 0.8180 -3.7493
C -0.1027 -1.4400 1.3339
C 1.5421 -0.5074 -0.3474
C -0.9981 2.1310 0.2283
H 2.3549 -0.4204 0.3749
H 1.6014 -1.5007 -0.7964
C 0.7242 0.1794 -2.8829
H -1.9251 1.5626 0.2741
H -1.6480 -0.6395 2.3516
H 0.5825 -1.3621 2.1857
H -1.7554 -2.2608 2.1994

## CSCCCN, C4H11NS

Vibrational wavenumbers, cm⁻¹: 56, 92, 168, 196, 212, 268, 296, 382, 519, 668, 748, 773, 856, 877, 922, 975, 991, 1023, 1082, 1136, 1146, 1208, 1274, 1319, 1357, 1360, 1388, 1431, 1469, 1478, 1484, 1496, 1506, 1665, 3001, 3034, 3041, 3051, 3078, 3084, 3107, 3125, 3144, 3499, 3584
Zero-point energy: 95.2 kcal/mol
Entropy at 298.15 K (vibrations below 60 cm^-1 counted as 60): 372.4 J/(mol K)
Rotational constants (GHz): 4.679, 1.644, 1.558

17
C4H11NS
C -0.7336 -0.7939 0.6891
C 0.5517 -1.8678 -1.5114
H 1.3701 -1.1530 -1.4616
C 0.4205 0.1501 1.0073
H 0.4558 -2.2222 -2.5347
C 0.3670 1.4702 0.2550
H 0.3914 0.3518 2.0800
H 0.5791 1.2924 -0.8045
H -0.8619 3.1007 0.1791
H 0.7623 -2.7166 -0.8629
H 1.3727 -0.3417 0.7974
H -1.6716 -0.3701 1.0471
N -0.9187 2.1345 0.4699
H -0.5937 -1.7487 1.1969
H -1.6223 1.7067 -0.1197
S -1.0208 -1.1132 -1.0672
H 1.1521 2.1208 0.6401

## C[Si](C)(C)[C@@H](CN)Cc1ccc(C#N)cc1, C13H20N2Si

Vibrational wavenumbers, cm⁻¹: 21, 28, 40, 47, 96, 108, 131, 140, 144, 152, 170, 170, 192, 204, 221, 233, 249, 271, 295, 344, 360, 408, 433, 478, 548, 554, 571, 614, 656, 675, 679, 696, 700, 708, 751, 766, 775, 828, 844, 851, 856, 861, 868, 870, 894, 922, 974, 991, 998, 1041, 1071, 1121, 1131, 1135, 1191, 1198, 1219, 1238, 1247, 1289, 1291, 1299, 1310, 1324, 1340, 1353, 1370, 1424, 1445, 1456, 1459, 1460, 1470, 1471, 1476, 1489, 1523, 1546, 1611, 1658, 1660, 2279, 2982, 2996, 3025, 3026, 3029, 3037, 3056, 3101, 3105, 3107, 3108, 3109, 3110, 3115, 3173, 3186, 3206, 3207, 3500, 3584
Zero-point energy: 189.8 kcal/mol
Entropy at 298.15 K (vibrations below 60 cm^-1 counted as 60): 590.6 J/(mol K)
Rotational constants (GHz): 1.145, 0.202, 0.189

36
C13H20N2Si
Si -1.9869 -1.3871 0.4922
N 5.1833 3.7470 -2.8410
C -1.4922 -2.2752 2.0634
H -0.9560 0.1418 -1.0608
H -3.9531 -0.0283 -0.1749
H 1.2632 -0.2932 -2.6005
H 2.8550 1.2895 -3.6342
C -0.8347 1.2514 0.7389
H -0.1408 1.9755 0.3067
C -3.6523 -0.5683 0.7245
C 1.8599 0.3565 -1.9729
H -1.4968 -1.6232 2.9371
C 1.7229 0.2862 -0.5849
C 0.7174 -0.6414 0.0370
N -0.4745 1.1061 2.1517
H 0.7489 -1.6016 -0.4838
H -1.1839 0.5817 2.6480
C -0.7164 -0.0768 -0.0108
H -0.4922 -2.7024 1.9786
H -2.3831 -2.1676 -1.8312
H -2.1854 -3.0949 2.2609
C 2.5028 1.1288 0.2082
H -2.8320 -3.4090 -0.6635
H -0.4338 2.0152 2.5927
C 2.7497 1.2423 -2.5601
C 4.4419 3.0023 -2.3535
C 3.5218 2.0809 -1.7532
H -3.6414 0.1454 1.5500
H 2.3954 1.0841 1.2838
C -2.0922 -2.6402 -0.8918
H 0.9905 -0.8212 1.0762
H -4.4229 -1.3098 0.9398
H -1.1368 -3.1422 -1.0517
C 3.3979 2.0216 -0.3646
H -1.8429 1.6540 0.5900
H 3.9995 2.6718 0.2537

## Cc1ccc([C@@H](CN)CC2CCC2)cc1, C14H21N

Vibrational wavenumbers, cm⁻¹: 27, 31, 45, 56, 78, 106, 136, 164, 186, 203, 236, 283, 310, 336, 347, 410, 414, 432, 489, 532, 582, 632, 650, 698, 736, 770, 792, 821, 828, 853, 862, 889, 912, 934, 939, 961, 967, 984, 988, 1008, 1031, 1038, 1048, 1065, 1082, 1096, 1126, 1138, 1151, 1173, 1202, 1203, 1218, 1230, 1246, 1256, 1259, 1266, 1275, 1286, 1308, 1321, 1336, 1356, 1379, 1385, 1402, 1406, 1418, 1446, 1480, 1483, 1490, 1497, 1498, 1502, 1516, 1554, 1621, 1664, 1666, 3002, 3006, 3025, 3036, 3038, 3047, 3050, 3057, 3063, 3081, 3104, 3108, 3116, 3126, 3128, 3162, 3163, 3178, 3181, 3491, 3574
Zero-point energy: 202.3 kcal/mol
Entropy at 298.15 K (vibrations below 60 cm^-1 counted as 60): 525.4 J/(mol K)
Rotational constants (GHz): 0.694, 0.451, 0.310

36
C14H21N
H 1.2796 2.7175 1.8982
H -2.0125 0.5909 -1.7984
H 0.4151 -3.5515 3.1661
C -0.9623 -1.2969 -1.5752
C 1.0761 2.7906 -0.1258
C 0.5657 -1.4811 2.6147
C 0.0601 1.1536 -1.7443
H -1.3963 -0.9410 3.2868
C 1.5682 -1.1738 1.6937
H -1.2076 -2.6512 -3.3781
C 1.3981 -0.1603 0.7599
H 2.4938 -1.7354 1.7093
H -1.4786 -1.5571 -0.6540
C 0.2171 0.5835 0.7114
H -1.6970 0.8551 1.6314
H -0.0150 2.0069 -2.4265
H -0.9552 2.1267 -0.1330
H -0.1146 -0.4722 -3.9379
H -2.6652 -1.7860 -2.8588
H 1.7820 -2.7129 3.8894
H 0.0782 -1.6140 -1.4954
H 2.0675 2.3849 -0.3390
C -0.7754 0.2862 1.6414
H 1.0297 0.6843 -1.9421
H 0.1498 -2.4316 4.4975
C 0.7386 -2.6037 3.5983
H 2.1954 0.0489 0.0574
C -1.5786 -1.7373 -2.9198
H -1.7653 0.1152 -4.2261
C -1.1162 -0.3892 -3.5127
H 0.8933 3.5682 -0.8696
C -1.0416 0.1682 -2.0733
C 0.0308 1.6811 -0.3076
N 1.1220 3.4204 1.1863
C -0.6066 -0.7308 2.5765
H 0.2274 3.8436 1.3994

## Cc1ccc(C[C@@H](CN)B(O)O)cc1, C10H16BNO2

Vibrational wavenumbers, cm⁻¹: 17, 29, 46, 51, 72, 138, 167, 180, 251, 264, 292, 320, 345, 374, 386, 414, 449, 478, 517, 565, 580, 651, 654, 724, 743, 776, 828, 851, 854, 866, 885, 943, 961, 983, 997, 1015, 1025, 1040, 1041, 1058, 1065, 1100, 1122, 1143, 1167, 1202, 1221, 1231, 1247, 1277, 1321, 1324, 1334, 1345, 1366, 1408, 1417, 1431, 1442, 1443, 1492, 1497, 1502, 1527, 1555, 1622, 1653, 1665, 2968, 3016, 3036, 3037, 3062, 3094, 3103, 3126, 3159, 3161, 3176, 3179, 3493, 3504, 3582, 3848
Zero-point energy: 160.8 kcal/mol
Entropy at 298.15 K (vibrations below 60 cm^-1 counted as 60): 505.3 J/(mol K)
Rotational constants (GHz): 1.528, 0.305, 0.283

30
C10H16BNO2
B -2.1685 2.0332 1.7739
C 1.3680 -2.3504 -1.7690
H 0.9192 1.3374 3.0381
H 0.5005 0.8976 -2.2671
H -1.3893 1.5180 -0.9724
H -2.3970 0.2653 -0.2859
H 2.0683 -0.8125 -3.0875
C 0.3358 1.8330 1.1386
C -1.0264 1.1386 1.1221
H -0.9370 0.2415 1.7530
N 0.7225 2.1829 2.5165
C -0.4402 -1.6769 -0.3019
H -0.9528 2.9138 2.9504
H -1.1541 -1.9334 0.4716
H 0.4121 -3.6415 -0.3479
O -1.9083 2.9400 2.7486
C 0.4445 -2.6426 -0.7648
C 2.3430 -3.3882 -2.2497
H 3.2755 -3.3376 -1.6860
H 1.5763 2.7248 2.5158
O -3.4544 1.8663 1.3430
H 1.0818 1.2039 0.6454
H -4.0538 2.4372 1.8292
C -0.4345 -0.3837 -0.8271
C 1.3697 -1.0624 -2.2989
H 1.9384 -4.3915 -2.1289
H 0.2736 2.7650 0.5718
H 2.5851 -3.2423 -3.3010
C -1.3811 0.6597 -0.2955
C 0.4833 -0.0952 -1.8343